Computed conformers (isolated molecules, atoms numbered as in the SMILES, hydrogens last, machine-learned potential, ±0.4 kJ/mol)

**Oc1cc(C(F)(F)F)ccn1**

{"conformer": "1", "shape": "H12-O1-C2-C3 -180°; C3-C4-C5-F6 -89°", "energy_above_the_lowest_kj_per_mol": 0.0}
{"conformer": "2", "shape": "H12-O1-C2-C3 0°; C3-C4-C5-F6 -91°", "energy_above_the_lowest_kj_per_mol": 20.5}

**C#COC(=O)c1cccc2nnc(OCC)nc12**

{"conformer": "1", "shape": "C2-O3-C4-O5 4°; O3-C4-C6-C7 -145°; N12-C13-O14-C15 180°; C13-O14-C15-C16 -179°", "energy_above_the_lowest_kj_per_mol": 0.0}
{"conformer": "2", "shape": "C2-O3-C4-O5 4°; O3-C4-C6-C7 -145°; N12-C13-O14-C15 179°; C13-O14-C15-C16 -79°", "energy_above_the_lowest_kj_per_mol": 0.2}
{"conformer": "3", "shape": "C2-O3-C4-O5 -1°; O3-C4-C6-C7 -28°; N12-C13-O14-C15 -179°; C13-O14-C15-C16 78°", "energy_above_the_lowest_kj_per_mol": 0.6}

**CSCN(C)/C=C/O**

{"conformer": "1", "shape": "C1-S2-C3-N4 79°; S2-C3-N4-C5 63°; C3-N4-C6-C7 139°; C6-C7-O8-H19 -4°", "energy_above_the_lowest_kj_per_mol": 0.0}
{"conformer": "2", "shape": "C1-S2-C3-N4 -78°; S2-C3-N4-C5 -63°; C3-N4-C6-C7 -141°; C6-C7-O8-H19 148°", "energy_above_the_lowest_kj_per_mol": 1.3}
{"conformer": "3", "shape": "C1-S2-C3-N4 64°; S2-C3-N4-C5 -162°; C3-N4-C6-C7 137°; C6-C7-O8-H19 1°", "energy_above_the_lowest_kj_per_mol": 4.0}
{"conformer": "4", "shape": "C1-S2-C3-N4 174°; S2-C3-N4-C5 -68°; C3-N4-C6-C7 -141°; C6-C7-O8-H19 -3°", "energy_above_the_lowest_kj_per_mol": 7.4}
{"conformer": "5", "shape": "C1-S2-C3-N4 173°; S2-C3-N4-C5 -68°; C3-N4-C6-C7 -145°; C6-C7-O8-H19 -149°", "energy_above_the_lowest_kj_per_mol": 9.5}

**C=C/C=C\C=C/Cc1ccccc1**

{"conformer": "1", "shape": "C1-C2-C3-C4 180°; C3-C4-C5-C6 -177°; C5-C6-C7-C8 110°; C6-C7-C8-C9 -59°", "energy_above_the_lowest_kj_per_mol": 0.0}
{"conformer": "2", "shape": "C1-C2-C3-C4 175°; C3-C4-C5-C6 -53°; C5-C6-C7-C8 -124°; C6-C7-C8-C9 -101°", "energy_above_the_lowest_kj_per_mol": 9.5}
{"conformer": "3", "shape": "C1-C2-C3-C4 177°; C3-C4-C5-C6 -60°; C5-C6-C7-C8 132°; C6-C7-C8-C9 -115°", "energy_above_the_lowest_kj_per_mol": 10.9}

**CC(=O)OCC(=O)CC(F)(F)F**

{"conformer": "1", "shape": "C1-C2-O4-C5 175°; C2-O4-C5-C6 -70°; O4-C5-C6-O7 -11°; C5-C6-C8-C9 54°; C6-C8-C9-F10 53°", "energy_above_the_lowest_kj_per_mol": 0.0}
{"conformer": "2", "shape": "C1-C2-O4-C5 176°; C2-O4-C5-C6 -69°; O4-C5-C6-O7 -16°; C5-C6-C8-C9 54°; C6-C8-C9-F10 175°", "energy_above_the_lowest_kj_per_mol": 0.1}
{"conformer": "3", "shape": "C1-C2-O4-C5 174°; C2-O4-C5-C6 -77°; O4-C5-C6-O7 4°; C5-C6-C8-C9 -37°; C6-C8-C9-F10 -54°", "energy_above_the_lowest_kj_per_mol": 4.0}
{"conformer": "4", "shape": "C1-C2-O4-C5 176°; C2-O4-C5-C6 -67°; O4-C5-C6-O7 -19°; C5-C6-C8-C9 164°; C6-C8-C9-F10 -57°", "energy_above_the_lowest_kj_per_mol": 4.2}
{"conformer": "5", "shape": "C1-C2-O4-C5 176°; C2-O4-C5-C6 67°; O4-C5-C6-O7 -161°; C5-C6-C8-C9 78°; C6-C8-C9-F10 -59°", "energy_above_the_lowest_kj_per_mol": 4.8}

**O=C(O)COC(=S)Cc1ccc(C(F)(F)F)cc1**

{"conformer": "1", "shape": "O1-C2-O3-H19 0°; O1-C2-C4-O5 -13°; C2-C4-O5-C6 -77°; C4-O5-C6-S7 -3°; O5-C6-C8-C9 -102°", "energy_above_the_lowest_kj_per_mol": 0.0}
{"conformer": "2", "shape": "O1-C2-O3-H19 0°; O1-C2-C4-O5 -9°; C2-C4-O5-C6 -73°; C4-O5-C6-S7 -4°; O5-C6-C8-C9 -63°", "energy_above_the_lowest_kj_per_mol": 0.1}
{"conformer": "3", "shape": "O1-C2-O3-H19 -2°; O1-C2-C4-O5 169°; C2-C4-O5-C6 -74°; C4-O5-C6-S7 -4°; O5-C6-C8-C9 -78°", "energy_above_the_lowest_kj_per_mol": 0.8}
{"conformer": "4", "shape": "O1-C2-O3-H19 1°; O1-C2-C4-O5 5°; C2-C4-O5-C6 -175°; C4-O5-C6-S7 -3°; O5-C6-C8-C9 -76°", "energy_above_the_lowest_kj_per_mol": 2.0}
{"conformer": "5", "shape": "O1-C2-O3-H19 2°; O1-C2-C4-O5 -166°; C2-C4-O5-C6 74°; C4-O5-C6-S7 -2°; O5-C6-C8-C9 -70°", "energy_above_the_lowest_kj_per_mol": 2.5}